Computed reaction energies (isolated molecules, 298.15 K, ±0.5 kcal/mol)

reaction: type | ΔH (kcal/mol)
- CC(C)C=CCF + O (water) → CC(C)C(O)CCF: addition of water to the C=C bond | -11.2
- CC(C)C=CCF + Cl (hydrogen chloride) → CC(C)C(Cl)CCF: addition of hydrogen chloride to the C=C bond | -16.8
- CC(C)C=CCF + ClCl (chlorine) → CC(C)(Cl)C=CCF + Cl (hydrogen chloride): chlorination of a saturated carbon | -32.0
- CC(C)C=CCF + ClCl (chlorine) → CC(C=CCF)CCl + Cl (hydrogen chloride): chlorination of a saturated carbon | -28.3
- CC(C)C=CCF + C (methane) → CC=CCF + CCC (propane): exchange of groups with methane | 4.0
- CC(C)C=CCF + Br (hydrogen bromide) → CC(C)CC(Br)CF: addition of hydrogen bromide to the C=C bond | -17.7
- CC(C)C=CCF + [H][H] (hydrogen) → CC(C)CCCF: hydrogenation of the C=C bond | -28.9
- CC(C)C=CCF + Cl (hydrogen chloride) → CC(C)CC(Cl)CF: addition of hydrogen chloride to the C=C bond | -15.6